Computed enthalpies of homolysis (isolated molecules, 298.15 K, machine-learned potential, ±0.5 kcal/mol)

**OCc1cncc(Br)c1**

| bond | radicals formed | enthalpy of homolysis (kcal/mol) |
| --- | --- | --- |
| C-O | [OH] + [CH2]c1cncc(Br)c1 | 81.3 |
| C-C | [CH2]O + Brc1c[c]cnc1 | 99.5 |
| C-Br | OCc1c[c]cnc1 + [Br] | 81.6 |
| O-H | [O]Cc1cncc(Br)c1 + [H] | 105.5 |
| C-H | O[CH]c1cncc(Br)c1 + [H] | 82.6 |
| C-H | OCc1[c]ncc(Br)c1 + [H] | 107.5 |
| C-H | OCc1cn[c]c(Br)c1 + [H] | 108.6 |
| C-H | OCc1[c]c(Br)cnc1 + [H] | 114.1 |

**OC(CBr)CCc1ccccc1**

| bond | radicals formed | enthalpy of homolysis (kcal/mol) |
| --- | --- | --- |
| C-O | [OH] + BrC[CH]CCc1ccccc1 | 94.6 |
| C-C | O[CH]CCc1ccccc1 + [CH2]Br | 88.3 |
| C-Br | [CH2]C(O)CCc1ccccc1 + [Br] | 73.0 |
| C-C | O[CH]CBr + [CH2]Cc1ccccc1 | 85.1 |
| C-C | [CH2]C(O)CBr + [CH2]c1ccccc1 | 79.2 |
| C-C | [CH2]CC(O)CBr + [c]1ccccc1 | 103.8 |
| O-H | [O]C(CBr)CCc1ccccc1 + [H] | 107.7 |
| C-H | O[C](CBr)CCc1ccccc1 + [H] | 90.4 |
| C-H | OC([CH]Br)CCc1ccccc1 + [H] | 100.6 |
| C-H | OC([CH]Cc1ccccc1)CBr + [H] | 100.0 |
| C-H | OC(CBr)C[CH]c1ccccc1 + [H] | 88.6 |
| C-H | OC(CBr)CCc1[c]cccc1 + [H] | 112.3 |
| C-H | OC(CBr)CCc1c[c]ccc1 + [H] | 112.5 |
| C-H | OC(CBr)CCc1cc[c]cc1 + [H] | 112.9 |

**C=C(C)CNC(=O)CCC(C)=O**

| bond | radicals formed | enthalpy of homolysis (kcal/mol) |
| --- | --- | --- |
| C-C | C=[C]CNC(=O)CCC(C)=O + [CH3] | 100.5 |
| C-C | C=[C]C + [CH2]NC(=O)CCC(C)=O | 92.4 |
| C-N | [CH2]C(=C)C + CC(=O)CCC([NH])=O | 83.7 |
| C-N | C=C(C)C[NH] + CC(=O)CC[C]=O | 99.2 |
| C-C | C=C(C)CN[C]=O + [CH2]CC(C)=O | 90.2 |
| C-C | [CH2]C(=O)NCC(=C)C + [CH2]C(C)=O | 83.5 |
| C-C | [CH2]CC(=O)NCC(=C)C + C[C]=O | 86.6 |
| C-C | C=C(C)CNC(=O)CC[C]=O + [CH3] | 85.8 |
| C-H | [CH]=C(C)CNC(=O)CCC(C)=O + [H] | 111.8 |
| C-H | [CH2]C(=C)CNC(=O)CCC(C)=O + [H] | 90.1 |
| C-H | C=C(C)[CH]NC(=O)CCC(C)=O + [H] | 82.5 |
| N-H | C=C(C)C[N]C(=O)CCC(C)=O + [H] | 107.7 |
| C-H | C=C(C)CNC(=O)[CH]CC(C)=O + [H] | 96.5 |
| C-H | C=C(C)CNC(=O)C[CH]C(C)=O + [H] | 92.0 |
| C-H | [CH2]C(=O)CCC(=O)NCC(=C)C + [H] | 96.6 |